# Electron affinities of radicals (calculated, isolated molecules, 298.15 K, from a machine-learned potential, ±0.5 kcal/mol)

radical,anion,electron affinity (kcal/mol)
CN(C)C1CC[N]C1CO,CN(C)C1CC[N-]C1CO,28.8
CN(C)C1CCNC1C[O],CN(C)C1CCNC1C[O-],51.1
CN(C)C1CC[N]N1,CN(C)C1CC[N-]N1,4.8
CN(C)C1CCN[N]1,CN(C)C1CCN[N-]1,6.6
CN(C)C1CCOCC1[NH],CN(C)C1CCOCC1[NH-],25.4
CN(C)C1CCC2=N[N]C(C(F)F)=C21,CN(C)C1CCc2n[n-]c(C(F)F)c21,78.3